Calculated positions (Å), relaxed molecules. Atoms in the order of the SMILES, hydrogens last

# COc1ccc([C@H](c2ccccc2)[C@@H]2CO2)cc1

34
COc1ccc([C@H](c2ccccc2)[C@@H]2CO2)cc1
C 2.036 4.579 1.884
O 1.579 3.434 2.575
C 0.865 2.529 1.853
C 0.523 2.679 0.515
C -0.210 1.680 -0.130
C -0.606 0.530 0.541
C -1.351 -0.602 -0.139
C -0.436 -1.768 -0.445
C 0.775 -1.575 -1.111
C 1.592 -2.657 -1.414
C 1.216 -3.946 -1.049
C 0.015 -4.148 -0.380
C -0.805 -3.063 -0.084
C -2.113 -0.124 -1.357
C -2.334 -0.957 -2.537
O -1.369 0.102 -2.557
C -0.255 0.400 1.889
C 0.467 1.380 2.543
H 2.605 5.157 2.605
H 2.682 4.302 1.049
H 1.203 5.179 1.513
H 0.815 3.558 -0.041
H -0.455 1.808 -1.175
H -2.111 -0.961 0.562
H 1.074 -0.575 -1.389
H 2.526 -2.493 -1.933
H 1.857 -4.785 -1.281
H -0.282 -5.145 -0.085
H -1.742 -3.224 0.436
H -2.837 0.658 -1.149
H -3.207 -0.784 -3.154
H -1.910 -1.952 -2.565
H -0.546 -0.493 2.428
H 0.741 1.278 3.583

# OC[C@H](CS)c1ccc(C(F)(F)F)cc1

26
OC[C@H](CS)c1ccc(C(F)(F)F)cc1
O -3.124 -0.631 -0.350
C -2.734 0.336 0.602
C -1.432 -0.031 1.315
C -1.133 0.999 2.402
S 0.280 0.578 3.455
C -0.301 -0.157 0.324
C 0.319 -1.385 0.105
C 1.359 -1.510 -0.810
C 1.787 -0.395 -1.518
C 2.881 -0.516 -2.536
F 3.647 -1.589 -2.326
F 2.389 -0.623 -3.779
F 3.683 0.556 -2.532
C 1.175 0.840 -1.319
C 0.139 0.953 -0.404
H -2.433 -0.694 -1.014
H -2.639 1.325 0.141
H -3.545 0.384 1.328
H -1.576 -1.003 1.792
H -1.978 1.067 3.087
H -0.983 1.990 1.974
H 1.202 0.596 2.486
H -0.012 -2.251 0.663
H 1.837 -2.466 -0.965
H 1.513 1.705 -1.871
H -0.325 1.919 -0.253

# CCC[C@](O)(OC)C(C)(C)C

31
CCC[C@](O)(OC)C(C)(C)C
C -3.403 0.689 -0.553
C -2.082 -0.010 -0.846
C -1.152 0.055 0.360
C 0.251 -0.546 0.175
O 0.134 -1.535 -0.826
O 0.727 -1.138 1.374
C -0.035 -2.213 1.894
C 1.343 0.496 -0.195
C 1.610 1.442 0.977
C 2.652 -0.224 -0.533
C 0.912 1.313 -1.411
H -3.906 0.236 0.302
H -4.078 0.630 -1.407
H -3.246 1.744 -0.324
H -2.262 -1.053 -1.104
H -1.613 0.442 -1.718
H -1.640 -0.464 1.185
H -1.045 1.090 0.684
H 1.003 -1.932 -0.931
H -0.364 -2.886 1.104
H 0.622 -2.749 2.574
H -0.904 -1.862 2.454
H 2.351 2.184 0.676
H 0.713 1.980 1.282
H 1.991 0.900 1.839
H 3.441 0.514 -0.682
H 2.956 -0.889 0.273
H 2.575 -0.792 -1.462
H 1.728 1.972 -1.711
H 0.669 0.666 -2.255
H 0.047 1.939 -1.195